# Tautomers, calculated (isolated molecules, 298.15 K, ±1.5 kJ/mol)

tautomer A	tautomer B	ΔH (A to B) (kJ/mol)	ΔG (A to B) (kJ/mol)	B at equilibrium (%)
C=C(O)NCC(C)(C)C	CC(=O)NCC(C)(C)C	-106	-109	>99
CC(O)=NCC(C)(C)C	CC(=O)NCC(C)(C)C	-57	-60	>99
CCC=C(O)C(C)=O	CCCC(=O)C(C)=O	-7	-11	99
C=C(O)C(O)=CCC	CCCC(=O)C(C)=O	-79	-83	>99
C=CCC(=O)C(C)O	CCCC(=O)C(C)=O	-52	-55	>99
C=C(O)C(O)C=CC	CCCC(=O)C(C)=O	-96	-100	>99
ON=c1[nH]cc[nH]1	ONc1ncc[nH]1	-23	-18	>99
CC=C1CCC=C1O	C=CC1CCCC1=O	-19	-16	>99
CC=C1CCCC1=O	C=CC1CCCC1=O	21	23	<1
C=CC1=C(O)CCC1	C=CC1CCCC1=O	-23	-23	>99
C=CC1CCC=C1O	C=CC1CCCC1=O	-45	-45	>99
C=C(C)c1c[nH]cn1	C=C(C)c1cnc[nH]1	1	0	48
CC(C)=C1C=NC=N1	C=C(C)c1cnc[nH]1	-39	-38	>99
C=C(C)CC#CO	C=C(C)CC=C=O	-126	-121	>99